Calculated conformers (isolated molecules, atoms numbered as in the SMILES, hydrogens last, machine-learned potential, ±0.1 kcal/mol)

C[S@@](=O)C1=CCC[C@H]1F

conformer: shape; relative energy (kcal/mol)
- 1: C1-S2-C4-C5 -116°; 0.00
- 2: C1-S2-C4-C5 18°; 2.96

C[S@@](=O)C1=CCC[C@@H]1Oc1ccccc1

conformer: shape | relative energy (kcal/mol)
- 1: C1-S2-C4-C5 112°; C7-C8-O9-C10 80°; C8-O9-C10-C11 -2° | 0.00
- 2: C1-S2-C4-C5 106°; C7-C8-O9-C10 130°; C8-O9-C10-C11 30° | 0.19
- 3: C1-S2-C4-C5 -126°; C7-C8-O9-C10 81°; C8-O9-C10-C11 175° | 0.62
- 4: C1-S2-C4-C5 126°; C7-C8-O9-C10 129°; C8-O9-C10-C11 36° | 0.78

C[S@@](=O)C1=CCC[C@H]1Oc1ccccc1

- 1: C1-S2-C4-C5 -115°; C7-C8-O9-C10 -79°; C8-O9-C10-C11 -176° | 0.00
- 2: C1-S2-C4-C5 -110°; C7-C8-O9-C10 -78°; C8-O9-C10-C11 -178° | 0.41
- 3: C1-S2-C4-C5 -113°; C7-C8-O9-C10 -154°; C8-O9-C10-C11 171° | 0.51

C[S@@](=O)C1=CCC[C@@H]1[S@@](C)=O

- 1: C1-S2-C4-C5 -122°; C7-C8-S9-C10 66° | 0.00
- 2: C1-S2-C4-C5 -120°; C7-C8-S9-C10 -60° | 1.05
- 3: C1-S2-C4-C5 -120°; C7-C8-S9-C10 -178° | 2.17

C[S@@](=O)C1=CCC[C@H]1[S@@](C)=O

- 1: C1-S2-C4-C5 -105°; C7-C8-S9-C10 67° | 0.00
- 2: C1-S2-C4-C5 116°; C7-C8-S9-C10 -144° | 0.33
- 3: C1-S2-C4-C5 -99°; C7-C8-S9-C10 -64° | 0.36
- 4: C1-S2-C4-C5 30°; C7-C8-S9-C10 -78° | 1.11
- 5: C1-S2-C4-C5 67°; C7-C8-S9-C10 -85° | 1.47

C[S@](=O)C1=CCC[C@@H]1[S@@](C)=O

- 1: C1-S2-C4-C5 -137°; C7-C8-S9-C10 -70° | 0.00
- 2: C1-S2-C4-C5 97°; C7-C8-S9-C10 77° | 0.51
- 3: C1-S2-C4-C5 -47°; C7-C8-S9-C10 -171° | 0.64
- 4: C1-S2-C4-C5 115°; C7-C8-S9-C10 -58° | 0.99
- 5: C1-S2-C4-C5 97°; C7-C8-S9-C10 168° | 1.80